## Isomers (computed, gas phase, 298.15 K, ±0.9 kJ/mol)

### C15H22ClNS2

isomer                                                   enthalpy above the lowest of these (kJ/mol)
C[C@@H](c1ccsn1)[C@@H]1C[C@@H](Cl)[C@H]2CCC[C@H]2CCS1    22.8
C[C@@H](c1ccsn1)[C@@H]1C[C@H](Cl)[C@H]2CCC[C@@H]2CCS1    14.7
C[C@@H](c1ccsn1)[C@@H]1C[C@@H](Cl)[C@@H]2CCC[C@@H]2CCS1  13.7
C[C@@H](c1ccsn1)[C@@H]1C[C@@H](Cl)[C@@H]2CCC[C@H]2CCS1   0.0

### C9H14OS

isomer                     enthalpy above the lowest of these (kJ/mol)
C=C[C@@H](S/C=C\OC)C(=C)C  8.6
C=C[C@@H](S/C=C/OC)C(=C)C  0.0

### C8H9F3O2

isomer                           enthalpy above the lowest of these (kJ/mol)
C=CO[C@@H](/C=C\C(F)(F)F)C(C)=O  14.1
C=CO[C@@H](/C=C/C(F)(F)F)C(C)=O  0.0

### C8H9NO2

isomer                 enthalpy above the lowest of these (kJ/mol)
C=C(/C=C\CC#N)C(=O)OC  11.0
C=C(/C=C/CC#N)C(=O)OC  0.0